# Reaction enthalpies from bond strengths, calculated (gas phase, 298.15 K, bond dissociation enthalpies in kcal/mol, ±0.6 kcal/mol)

N#Cc1ccc2nc(S)[nH]c2c1 + ClCl -> N#Cc1cc(Cl)c2nc(S)[nH]c2c1 + Cl
Broken: C-H in N#Cc1ccc2nc(S)[nH]c2c1 115.3, Cl-Cl in ClCl 57.8
Formed: C-Cl in N#Cc1cc(Cl)c2nc(S)[nH]c2c1 97.2, H-Cl in Cl 103.0
ΔH = 173.1 - 200.2 = -27.1 kcal/mol